Electron affinities of radicals (calculated, isolated molecules, 298.15 K, ±0.02 eV):

radical	anion	electron affinity (eV)
[NH]NC1CCC2CCC21	[NH-]NC1CCC2CCC21	0.174
N[N]C1CCC2CCC21	N[N-]C1CCC2CCC21	0.187
[NH]NC1CCCC(F)C1	[NH-]NC1CCCC(F)C1	0.274
N[N]C1CCCC(F)C1	N[N-]C1CCCC(F)C1	0.336